## Electron affinities of radicals (calculated, gas phase, 298.15 K, ±2 kJ/mol)

radical: anion, electron affinity (kJ/mol)
- [CH2]C(=O)NC=CO[Si](C)(C)C: [CH2-]C(=O)NC=CO[Si](C)(C)C, 177
- CC(=O)[N]C=CO[Si](C)(C)C: CC(=O)[N-]C=CO[Si](C)(C)C, 212